**Computed geometry (isolated molecules, Å, at the energy minimum)**

NCC[C@@H](Br)c1ccc(N)cc1, C9H13BrN2

25
C9H13BrN2
H -4.1923 0.2993 -2.0694
H -1.2781 1.0161 1.4998
C -0.9338 0.1966 -2.2460
C 0.0904 0.7574 -0.1257
H 0.7094 -1.9554 3.0921
C 1.2983 0.9884 0.7238
H 2.3431 -2.2595 1.2386
C 2.2747 -0.1777 0.7474
H 1.1661 0.4521 -1.9605
H -0.8344 -0.0306 -3.2997
C 1.6404 -1.4263 1.3455
Br 2.2729 2.5931 0.1076
H 2.6178 -0.3897 -0.2662
C -2.2059 0.2280 -1.6656
H 3.1528 0.1060 1.3311
N 1.2401 -1.1752 2.7303
H 0.9962 1.2402 1.7345
C -2.3147 0.5271 -0.3085
H -3.2346 0.0713 -3.4068
H 2.0588 -1.0839 3.3183
H 0.7441 -1.6830 0.7801
H -3.2913 0.5530 0.1577
C 0.1934 0.4589 -1.4854
N -3.3357 -0.0955 -2.4195
C -1.1778 0.7891 0.4464

Rotational constants (GHz): 0.879, 0.419, 0.323

NCC[C@@H](N)Br, C3H9BrN2

15
C3H9BrN2
H 2.0863 0.8885 -1.5416
C -1.0539 -0.6461 0.4015
H -1.7102 -0.3256 -0.4059
Br -0.7505 2.0141 -1.5833
H -1.6891 -0.9506 1.2394
H 0.3161 -2.1483 0.6515
H -0.8691 1.2715 1.3198
H 0.5030 0.2077 1.6143
C -0.2127 0.5376 0.8548
H 1.2121 -0.4713 -1.0803
H -0.8000 -2.4768 -0.4791
C 0.5956 1.2373 -0.2210
N -0.2175 -1.7398 -0.1058
N 1.5745 0.4328 -0.8036
H 1.0155 2.1691 0.1392

Rotational constants (GHz): 3.675, 1.285, 1.158

Nc1ccc([C@@H](Br)CC2CCC2)cc1, C12H16BrN

30
C12H16BrN
C -1.8853 -0.6364 -0.0089
C -0.4997 -1.8552 -1.8901
H -1.1575 1.6935 1.6243
H -2.9119 -0.9507 -2.5247
H 1.7024 -1.4591 1.2199
C -1.9484 -0.4505 -2.6306
H -2.6673 -1.3951 -0.0785
H 0.6643 3.3119 1.9133
C 0.1390 -0.0034 1.3828
N 3.2624 2.7800 1.8523
C -0.9535 -0.9931 1.1382
H 0.5555 -2.0389 -1.6959
H -0.3806 0.2270 -1.2859
H -1.0780 -2.7302 -1.5877
C 2.2291 1.8490 1.7404
C -0.1317 1.3509 1.5866
H 4.1285 2.3986 2.1945
H 3.0122 3.6202 2.3460
H -2.3780 0.3154 0.2014
C 2.5051 0.4969 1.5438
C 0.8936 2.2650 1.7607
H -0.5246 -1.9799 0.9792
H -0.1143 -0.8048 -3.7695
C 1.4689 -0.4125 1.3699
C -0.9116 -1.3786 -3.3005
H 3.5326 0.1574 1.5220
Br -2.0383 -1.2304 2.7752
H -1.2746 -2.1242 -4.0037
C -1.1334 -0.5630 -1.3227
H -2.1047 0.5402 -3.0519

Rotational constants (GHz): 0.490, 0.380, 0.242

Nc1ccc([C@@H](Br)CO)cc1, C8H10BrNO

21
C8H10BrNO
C 0.3810 -0.0107 1.0083
C -0.2622 0.4202 -0.1538
H -0.7905 1.9894 -1.5061
C 1.2361 2.3106 -0.8813
C -0.1821 1.8347 -0.6192
H 1.6668 1.6513 -1.6358
N -0.3693 -3.6237 1.0009
H 0.9047 0.7039 1.6294
C 0.3326 -1.3382 1.3987
C -0.9606 -0.5200 -0.9073
C -0.3669 -2.2791 0.6364
H -1.5589 -2.5680 -1.1264
H 1.8295 2.2145 0.0323
H 0.8356 -1.6533 2.3038
H -0.2245 -3.7919 1.9821
C -1.0133 -1.8533 -0.5241
H -1.1474 -4.1525 0.6454
H 0.8586 4.1972 -0.7783
H -1.4742 -0.2071 -1.8073
Br -0.9889 3.0623 0.7098
O 1.2940 3.6135 -1.4076

Rotational constants (GHz): 1.672, 0.390, 0.359

Nc1ccc(C[C@@H](Br)C(=O)O)cc1, C9H10BrNO2

23
C9H10BrNO2
O 0.4448 -3.0644 -0.4957
C -0.0237 2.2522 0.5070
H -1.5190 -1.4968 1.5449
C -0.9211 1.2054 0.3532
C -1.5997 -1.0344 -0.5796
C -1.4226 -1.9933 0.5845
C 0.6010 0.0962 -1.1192
H 0.8554 -0.7467 -1.7473
C 1.5049 1.1397 -0.9733
H -1.8713 1.2454 0.8720
Br -2.8201 -3.3613 0.5754
H 1.7340 4.1337 0.3101
O 0.3603 -3.0193 1.7456
C 1.2039 2.2317 -0.1580
H -2.6252 -0.6671 -0.5665
H -0.2724 3.0896 1.1459
H -1.4466 -1.5824 -1.5080
H 2.4547 1.1069 -1.4917
N 2.1361 3.2524 0.0389
H 2.7907 3.3665 -0.7167
C -0.1122 -2.7443 0.5193
H 1.1761 -3.5211 1.6202
C -0.6281 0.1114 -0.4611

Rotational constants (GHz): 1.388, 0.266, 0.246

Nc1ccc(C[C@@H](Br)C2CCC2)cc1, C12H16BrN

30
C12H16BrN
C -2.5385 0.4126 -1.9917
H 0.3078 0.5882 3.6360
H 1.4403 -2.0756 -0.3570
C -1.4584 0.1122 -0.9328
C 0.7784 1.4013 -1.4429
C 1.0540 0.6232 1.6259
C 0.3668 -1.3829 2.7842
C 1.1925 -1.4839 0.5155
Br 1.5943 2.3500 -2.9654
H 2.2578 -0.1431 -1.4706
H -1.5263 0.8011 -0.0901
H -1.6135 2.3721 -2.3039
H 2.6978 1.2603 -0.5119
H -2.7455 -0.4636 -2.6044
C 1.3745 -0.1041 0.4793
C -1.5292 1.3531 -2.6842
H -0.0501 -1.5108 4.7658
H 1.1991 1.6967 1.6357
N -0.1940 -2.0060 3.9016
H 0.0463 -2.9784 3.9958
H -1.4981 1.3815 -3.7701
C -0.3950 0.6044 -1.9533
C 0.5539 0.0011 2.7603
H -3.4791 0.8385 -1.6512
H -1.3668 -0.9005 -0.5495
C 1.8738 0.5904 -0.7601
H 0.4313 2.2060 -0.7954
H -0.0365 -0.2292 -2.5622
C 0.6977 -2.1201 1.6471
H 0.5647 -3.1944 1.6494

Rotational constants (GHz): 0.960, 0.260, 0.223